Electron affinities of radicals, calculated (isolated molecules, 298.15 K, ±0.4 kcal/mol)

| radical | anion | electron affinity (kcal/mol) |
| --- | --- | --- |
| [S]CN=CCS | [S-]CN=CCS | 53.9 |
| [S]CC=NCS | [S-]CC=NCS | 57.0 |